Reaction enthalpies from bond strengths (calculated, isolated molecules, 298.15 K, bond dissociation enthalpies in kJ/mol, ±2 kJ/mol)

CCC(Cl)CCOC + Br -> CCC(Cl)Br + CCOC
Broken: C-C in CCC(Cl)CCOC 376.6, Br-H in Br 364.7
Formed: C-Br in CCC(Cl)Br 274.9, C-H in CCOC 428.9
ΔH = 741.3 - 703.8 = 37.5 kJ/mol